## Calculated conformers of CCCCP(C)C (isolated molecules, atoms numbered as in the SMILES, hydrogens last, from a machine-learned potential, ±0.4 kJ/mol)

conformer: shape, ΔE (kJ/mol)
1: C1-C2-C3-C4 179°; C2-C3-C4-P5 -178°; C3-C4-P5-C6 -177°, 0.0
2: C1-C2-C3-C4 -64°; C2-C3-C4-P5 -178°; C3-C4-P5-C6 76°, 2.2
3: C1-C2-C3-C4 65°; C2-C3-C4-P5 174°; C3-C4-P5-C6 75°, 2.2
4: C1-C2-C3-C4 58°; C2-C3-C4-P5 56°; C3-C4-P5-C6 171°, 3.2
5: C1-C2-C3-C4 180°; C2-C3-C4-P5 -180°; C3-C4-P5-C6 50°, 3.8